Calculated conformers (isolated molecules, atoms numbered as in the SMILES, hydrogens last, machine-learned potential, ±0.004 eV):

COc1ccc(C2=C[C@H]([S@](C)=O)C2)cc1:

| conformer | shape | relative energy (eV) |
| --- | --- | --- |
| 1 | C1-O2-C3-C4 -179°; C5-C6-C7-C8 3°; C8-C9-S10-C11 -176° | 0.000 |
| 2 | C1-O2-C3-C4 180°; C5-C6-C7-C8 -1°; C8-C9-S10-C11 67° | 0.003 |
| 3 | C1-O2-C3-C4 180°; C5-C6-C7-C8 -177°; C8-C9-S10-C11 -176° | 0.006 |
| 4 | C1-O2-C3-C4 0°; C5-C6-C7-C8 -179°; C8-C9-S10-C11 -41° | 0.021 |

COc1ccc(C2=C[C@H]([S@@](C)=O)C2)cc1:

| conformer | shape | relative energy (eV) |
| --- | --- | --- |
| 1 | C1-O2-C3-C4 1°; C5-C6-C7-C8 -177°; C8-C9-S10-C11 74° | 0.000 |
| 2 | C1-O2-C3-C4 0°; C5-C6-C7-C8 4°; C8-C9-S10-C11 74° | 0.011 |
| 3 | C1-O2-C3-C4 -180°; C5-C6-C7-C8 2°; C8-C9-S10-C11 -40° | 0.038 |
| 4 | C1-O2-C3-C4 180°; C5-C6-C7-C8 -179°; C8-C9-S10-C11 -41° | 0.044 |

O=S(=O)(Nc1ccc(Cl)cc1)c1ccns1:

| conformer | shape | relative energy (eV) |
| --- | --- | --- |
| 1 | O1-S2-N4-C5 -170°; S2-N4-C5-C6 115°; O1-S2-C12-C13 -165° | 0.000 |
| 2 | O1-S2-N4-C5 -170°; S2-N4-C5-C6 -65°; O1-S2-C12-C13 17° | 0.003 |
| 3 | O1-S2-N4-C5 163°; S2-N4-C5-C6 -151°; O1-S2-C12-C13 -108° | 0.119 |
| 4 | O1-S2-N4-C5 -34°; S2-N4-C5-C6 -100°; O1-S2-C12-C13 9° | 0.128 |

C[Si](C)(C)[C@]12CCC[C@@H]1[C@H](CCO)C2:

| conformer | shape | relative energy (eV) |
| --- | --- | --- |
| 1 | C1-Si2-C5-C6 96°; C9-C10-C11-C12 79°; C10-C11-C12-O13 -69°; C11-C12-O13-H36 57° | 0.000 |
| 2 | C1-Si2-C5-C6 -25°; C9-C10-C11-C12 74°; C10-C11-C12-O13 -176°; C11-C12-O13-H36 -61° | 0.033 |
| 3 | C1-Si2-C5-C6 93°; C9-C10-C11-C12 76°; C10-C11-C12-O13 65°; C11-C12-O13-H36 -178° | 0.038 |
| 4 | C1-Si2-C5-C6 -28°; C9-C10-C11-C12 -169°; C10-C11-C12-O13 179°; C11-C12-O13-H36 -179° | 0.042 |
| 5 | C1-Si2-C5-C6 171°; C9-C10-C11-C12 82°; C10-C11-C12-O13 66°; C11-C12-O13-H36 -178° | 0.073 |

c1cncc(Cc2cc[nH]c2)c1:

| conformer | shape | relative energy (eV) |
| --- | --- | --- |
| 1 | C4-C5-C6-C7 123°; C5-C6-C7-C8 -60° | 0.000 |
| 2 | C4-C5-C6-C7 162°; C5-C6-C7-C8 85° | 0.018 |
| 3 | C4-C5-C6-C7 -68°; C5-C6-C7-C8 -64° | 0.021 |

CSc1[nH]nnc1[C@](N)(OC[C@H](O)C=O)n1nc(C(N)=O)nc1Cl:

| conformer | shape | relative energy (eV) |
| --- | --- | --- |
| 1 | C1-S2-C3-N4 116°; N6-C7-C8-N9 -65°; C7-C8-N9-H29 150°; C7-C8-O10-C11 172°; C8-O10-C11-C12 171°; hydrogen bond O13-H···O15 2.03 Å | 0.000 |
| 2 | C1-S2-C3-N4 113°; N6-C7-C8-N9 -70°; C7-C8-N9-H29 36°; C7-C8-O10-C11 169°; C8-O10-C11-C12 160° | 0.009 |
| 3 | C1-S2-C3-N4 120°; N6-C7-C8-N9 -78°; C7-C8-N9-H29 154°; C7-C8-O10-C11 171°; C8-O10-C11-C12 166°; hydrogen bond O13-H···O15 2.04 Å | 0.048 |
| 4 | C1-S2-C3-N4 82°; N6-C7-C8-N9 -140°; C7-C8-N9-H29 75°; C7-C8-O10-C11 179°; C8-O10-C11-C12 -156°; hydrogen bond O13-H···O15 2.04 Å | 0.164 |
| 5 | C1-S2-C3-N4 -81°; N6-C7-C8-N9 124°; C7-C8-N9-H29 57°; C7-C8-O10-C11 68°; C8-O10-C11-C12 -142°; hydrogen bond O13-H···O15 2.06 Å | 0.224 |